Conformers, calculated (isolated molecules, atoms numbered as in the SMILES, hydrogens last, machine-learned potential, ±0.1 kcal/mol)

C/C(=C\c1ccco1)CC(=O)O

conformer	shape	relative energy (kcal/mol)
1	C2-C3-C4-C5 -19°; C1-C2-C9-C10 64°; C2-C9-C10-O11 2°; C9-C10-O12-H22 -180°	0.00
2	C2-C3-C4-C5 14°; C1-C2-C9-C10 67°; C2-C9-C10-O11 -87°; C9-C10-O12-H22 -177°	0.47
3	C2-C3-C4-C5 -16°; C1-C2-C9-C10 62°; C2-C9-C10-O11 -89°; C9-C10-O12-H22 -177°	0.51
4	C2-C3-C4-C5 175°; C1-C2-C9-C10 63°; C2-C9-C10-O11 6°; C9-C10-O12-H22 -179°	0.51
5	C2-C3-C4-C5 -20°; C1-C2-C9-C10 64°; C2-C9-C10-O11 -87°; C9-C10-O12-H22 -177°	0.54

C/C(=C/c1ccco1)c1ccncc1

conformer	shape	relative energy (kcal/mol)
1	C2-C3-C4-C5 15°; C1-C2-C9-C10 64°	0.00
2	C2-C3-C4-C5 14°; C1-C2-C9-C10 60°	0.04
3	C2-C3-C4-C5 -169°; C1-C2-C9-C10 -121°	0.64
4	C2-C3-C4-C5 -177°; C1-C2-C9-C10 79°	0.74